**Isomers (calculated, gas phase, 298.15 K, ±0.03 eV)**

**C12H15NO3**

isomer: relative enthalpy (eV)
CCCNC(=O)c1cccc(C(=O)OC)c1: 0.428
CC(C)c1cccc(C(=O)NCC(=O)O)c1: 0.000

**C8H19NOSi**

CO/C(CC(C)(C)C)=N/C[SiH3]: 1.899
C[Si](C)(C)[C@H]1COCC[C@@H]1N: 0.460
CN(C)[C@H](O)/C=C/[Si](C)(C)C: 1.175
C/N=C(/CCO)C[Si](C)(C)C: 0.594
CCC(=O)N(C)C[Si](C)(C)C: 0.000
C[Si](C)(C)[C@H]1COC[C@@H]1CN: 0.710
CN(C)C[C@H](C=O)[Si](C)(C)C: 0.840
CC(=O)C[C@H](CN)[Si](C)(C)C: 0.236